Distorted molecules: computed positions (Å) and forces (kJ/mol/Å, ±0.9); atoms in the order of the SMILES, hydrogens last

# OC/C=C/[C@@H]1C[C@H]1CCO

Energy above the relaxed shape: 398.5 kJ/mol

24
positions, forces
O 0.794 -1.693 -3.895 364.0 -580.0 -73.7
C -0.128 -2.115 -3.045 -74.1 -237.7 313.1
C -0.103 -1.485 -1.594 235.3 -352.4 -626.2
C -1.109 -0.821 -1.329 -671.6 585.8 514.4
C -1.145 0.018 0.114 80.8 -176.5 -483.2
C -0.734 1.453 0.181 47.8 23.5 -492.4
C 0.092 0.485 0.723 426.1 -451.2 313.4
C 0.289 0.275 2.269 -252.1 70.5 -50.4
C 1.388 1.159 2.760 -835.8 425.7 83.0
O 1.045 2.596 2.502 187.0 -189.9 474.6
H 0.775 -0.847 -4.038 -35.5 707.6 -107.2
H -1.035 -2.065 -3.583 -186.9 36.0 42.3
H 0.036 -3.196 -2.893 10.8 22.8 -18.2
H 0.786 -1.570 -1.090 174.4 -4.5 127.6
H -2.155 -0.747 -1.838 229.6 -30.2 40.7
H -1.938 -0.389 0.630 -139.2 -9.6 165.6
H -0.385 1.926 -0.747 -32.1 -23.8 30.1
H -1.358 2.000 0.683 -284.0 315.3 310.8
H 1.037 0.209 0.178 -98.8 48.8 33.5
H -0.755 0.676 2.679 212.2 -96.5 -24.8
H 0.474 -0.774 2.663 -40.0 98.7 -97.5
H 2.233 0.875 2.490 737.5 -188.9 -260.3
H 1.282 1.236 3.765 40.2 -50.6 310.1
H 0.878 2.695 1.645 -95.6 57.2 -525.0

# COc1ccc([C@@H](C#N)CN(C)C)cc1

Energy above the relaxed shape: 51.9 kJ/mol

31
positions, forces
C -0.873 -0.922 -5.232 0.8 12.3 42.1
O -1.364 0.038 -4.317 38.7 -23.7 214.9
C -1.061 -0.187 -2.872 -162.5 138.3 -686.1
C -0.358 -1.242 -2.510 147.6 -202.1 187.3
C -0.138 -1.354 -1.137 27.7 -36.9 38.6
C -0.637 -0.410 -0.251 3.6 -6.0 -6.2
C -0.360 -0.468 1.236 -1.9 -1.3 1.6
C -0.109 -1.839 1.692 -0.2 3.9 -1.7
N 0.110 -2.929 2.010 0.4 -2.7 1.0
C 0.840 0.424 1.598 -0.1 -1.1 0.5
N 1.072 0.496 3.025 -2.5 0.5 0.7
C 0.115 1.370 3.680 -0.7 -1.3 -0.8
C 2.425 0.943 3.304 -0.5 -0.1 -2.5
C -1.371 0.664 -0.763 -16.5 33.0 38.5
C -1.597 0.789 -2.121 -37.2 94.3 206.3
H -1.195 -0.592 -6.213 -1.3 1.5 -3.9
H -1.285 -1.910 -5.026 -0.1 -8.8 -5.1
H 0.218 -0.971 -5.205 3.8 -4.4 -6.1
H 0.039 -1.998 -3.169 -12.9 18.4 -12.2
H 0.418 -2.204 -0.761 -0.3 1.6 6.2
H -1.244 -0.111 1.766 0.6 0.3 -0.2
H 1.723 0.002 1.119 1.1 -0.1 -0.5
H 0.667 1.416 1.153 -0.1 2.0 -0.6
H 0.303 1.373 4.751 0.2 -0.1 -0.2
H 0.180 2.406 3.311 0.2 -0.4 0.1
H -0.901 1.013 3.524 0.9 0.4 0.6
H 2.589 0.949 4.379 0.4 0.2 1.1
H 3.138 0.257 2.850 0.7 -0.3 0.5
H 2.620 1.956 2.920 0.6 0.6 0.2
H -1.774 1.407 -0.088 1.0 -0.2 6.6
H -2.168 1.613 -2.521 9.0 -17.5 -20.4

# C=C[C@@H](N/C=C/C(F)F)[N+](=O)[O-]

Energy above the relaxed shape: 23.5 kJ/mol

20
positions, forces
C 0.335 -2.485 -2.103 -19.8 -134.4 -9.0
C 0.436 -1.175 -2.211 43.2 51.4 44.7
C 0.208 -0.233 -1.061 -115.0 -0.6 40.2
N 0.175 -0.859 0.233 -33.5 43.0 -258.8
C -0.224 -0.150 1.310 -54.1 125.6 68.8
C -0.779 1.078 1.325 1.9 39.0 -62.9
C -1.241 1.693 2.599 185.2 -125.4 78.7
F -0.629 2.895 2.806 4.2 11.6 -7.8
F -2.540 1.936 2.585 -135.0 21.1 3.1
N 1.309 0.821 -1.141 134.7 -9.8 101.8
O 2.322 0.637 -0.432 -146.9 40.5 -119.7
O 1.114 1.742 -1.916 22.9 -13.9 17.0
H 0.007 -3.000 -1.186 21.2 43.4 -51.0
H 0.547 -3.124 -2.969 -12.5 30.9 41.3
H 0.769 -0.701 -3.125 -12.6 -2.5 -2.9
H -0.730 0.351 -1.250 82.6 -44.0 33.1
H 0.891 -1.529 0.341 63.4 -60.1 38.2
H -0.089 -0.681 2.225 2.0 -18.9 58.4
H -0.912 1.715 0.423 11.9 -60.7 70.3
H -0.976 1.040 3.486 -43.9 64.0 -83.4

# O=CCP

Energy above the relaxed shape: 230.2 kJ/mol

9
positions, forces
O 0.158 1.870 0.888 -96.8 -264.0 175.1
C -0.267 0.689 0.941 107.4 700.6 -852.5
C -0.666 0.114 -0.476 329.0 -945.6 1295.5
P 0.603 -1.027 -1.014 109.4 -158.6 -47.2
H -0.206 0.029 1.642 30.7 -352.5 495.4
H -0.901 0.695 -1.067 -350.7 1027.3 -986.2
H -1.537 -0.449 -0.195 -52.0 -86.6 -47.7
H 0.925 -1.749 0.194 -51.4 36.8 -34.2
H 1.813 -0.307 -0.893 -25.5 42.7 1.7

# N#CCCC(O)(O)C=O

Energy above the relaxed shape: 33.6 kJ/mol

16
positions, forces
N 0.888 3.889 0.558 -96.8 -137.5 -36.2
C 0.275 2.924 0.295 92.8 125.7 25.0
C -0.391 1.667 -0.035 -4.6 -40.5 -227.8
C 0.511 0.471 0.239 -66.4 -132.5 166.5
C -0.203 -0.888 -0.072 -23.1 280.1 -37.8
O -0.629 -0.851 -1.393 7.3 -44.6 -19.0
O -1.295 -0.983 0.784 154.2 153.6 169.5
C 0.702 -2.025 0.167 85.6 -200.1 44.6
O 0.935 -2.857 -0.687 -6.4 43.1 -1.1
H -1.309 1.563 0.503 -48.6 5.8 43.8
H -0.680 1.635 -1.162 54.1 29.7 182.8
H 0.830 0.430 1.310 -32.8 20.2 -66.7
H 1.398 0.477 -0.333 93.7 27.6 -77.6
H -0.296 -1.666 -1.795 -1.9 -3.3 -17.1
H -1.915 -1.534 0.402 -188.3 -172.1 -118.6
H 1.096 -2.196 1.193 -18.7 44.7 -30.1

# C=CC(=O)CCC(=O)[SiH3]

Energy above the relaxed shape: 101.5 kJ/mol

19
positions, forces
C 3.079 0.644 -1.193 379.9 141.0 -18.6
C 2.457 0.586 -0.014 40.2 15.9 4.6
C 1.071 0.107 0.167 -10.9 -3.7 -3.0
O 0.566 0.126 1.277 5.5 0.7 -3.9
C 0.281 -0.384 -1.026 0.9 2.4 -0.2
C -1.063 -0.942 -0.580 -0.5 -2.7 -2.8
C -1.884 0.153 0.085 -1.3 2.5 1.0
O -2.142 1.167 -0.541 0.6 -1.5 0.2
Si -2.481 0.022 1.900 -0.1 0.9 1.4
H 2.597 0.332 -2.109 23.5 7.1 -11.6
H 4.394 1.125 -1.296 -435.2 -159.5 33.1
H 2.943 0.909 0.898 -2.9 -1.6 -1.0
H 0.123 0.459 -1.703 -0.1 0.1 0.8
H 0.863 -1.129 -1.571 -0.1 -1.1 0.1
H -0.921 -1.781 0.099 -0.3 0.6 0.1
H -1.623 -1.286 -1.451 1.1 0.1 1.1
H -1.998 1.205 2.628 -0.2 -1.3 -1.1
H -2.004 -1.223 2.528 0.1 0.2 0.0
H -3.958 0.022 1.879 0.0 0.0 -0.2

# C=C[C@@H](O)/C=C\C(C)=O

Energy above the relaxed shape: 659.4 kJ/mol

19
positions, forces
C -0.319 0.501 -3.622 511.6 -82.8 831.4
C -0.730 -0.172 -2.416 -199.3 303.3 -499.3
C -0.205 -0.046 -1.113 826.8 -646.9 92.2
O 1.171 0.413 -1.207 246.7 142.1 -48.8
C -0.748 0.601 -0.056 -619.6 566.9 466.3
C -0.568 0.583 1.360 442.1 -475.1 -1009.2
C 0.418 -0.348 1.934 -906.6 590.0 107.8
C 0.414 -0.558 3.247 -195.7 -574.8 457.7
O 1.362 -0.641 1.472 1323.1 -448.8 -981.7
H -0.826 0.546 -4.430 -363.0 -19.5 -494.8
H 0.741 1.026 -3.702 -228.2 -128.0 54.6
H -1.792 -0.474 -2.366 56.1 -24.1 -43.3
H 0.110 -1.163 -0.728 -150.1 152.2 -73.2
H 1.861 0.296 -0.462 -275.3 -35.0 -109.5
H -1.604 1.383 -0.597 190.4 -165.9 227.6
H -1.114 0.932 2.010 -569.3 430.0 554.4
H -0.435 -1.086 3.476 -321.2 -30.6 120.2
H 1.002 -1.415 3.491 173.0 35.2 28.0
H 0.496 0.253 3.773 58.4 411.7 319.6

# O=C(/C=C/Cl)OCc1ccc(Cl)cc1

Energy above the relaxed shape: 134.2 kJ/mol

22
positions, forces
O -0.657 2.122 -0.649 1.5 0.4 0.1
C -1.225 1.210 -1.198 -4.3 1.1 0.5
C -2.682 1.129 -1.436 1.8 0.6 -0.3
C -3.452 2.131 -1.020 -0.2 -1.8 -0.7
Cl -5.150 2.148 -1.237 0.6 0.1 -0.1
O -0.613 0.120 -1.688 7.2 -2.6 1.9
C 0.818 0.067 -1.485 -8.3 -38.4 -3.1
C 1.156 -0.500 -0.139 18.8 463.0 69.1
C 1.238 -1.749 0.210 -210.1 -674.7 -878.5
C 1.494 -2.429 1.285 108.3 -53.1 454.6
C 1.752 -1.575 2.349 21.4 -13.9 91.3
Cl 2.125 -2.245 3.901 2.9 2.9 11.0
C 1.719 -0.196 2.192 1.2 7.0 2.6
C 1.418 0.336 0.944 3.3 100.8 14.9
H -3.077 0.260 -1.938 -0.7 -0.3 0.1
H -3.045 2.996 -0.519 0.0 1.3 1.0
H 1.227 1.066 -1.608 1.5 -2.1 8.5
H 1.173 -0.581 -2.281 1.2 -4.3 0.5
H 0.998 -2.538 -0.794 60.8 201.9 254.8
H 1.529 -3.497 1.431 -8.7 7.4 -36.0
H 1.924 0.446 3.036 -0.7 -2.2 -2.4
H 1.373 1.408 0.812 2.6 6.8 10.2